## Reaction enthalpies from bond strengths (computed, isolated molecules, 298.15 K, bond dissociation enthalpies in kcal/mol, ±0.5 kcal/mol)

CC#CCOCOC + Cl → CC#CC(Cl)OCOC + [H][H]: ΔH 14.1 kcal/mol
  broken: C-H in CC#CCOCOC 86.0, Cl-H in Cl 103.0
  formed: C-Cl in CC#CC(Cl)OCOC 70.8, H-H in [H][H] 104.1

COCOCBr + [H][H] → COCO + CBr: ΔH -15.5 kcal/mol
  broken: O-C in COCOCBr 86.0, H-H in [H][H] 104.1
  formed: O-H in COCO 105.0, C-H in CBr 100.6

COCOCC(=O)OC + C → COCOCC(C)=O + CO: ΔH 15.1 kcal/mol
  broken: C-O in COCOCC(=O)OC 99.6, C-H in C 104.7
  formed: C-C in COCOCC(C)=O 84.5, O-H in CO 104.7

COCOCC1CC1 + S → COCS + OCC1CC1: ΔH 1.8 kcal/mol
  broken: C-O in COCOCC1CC1 88.3, S-H in S 90.9
  formed: C-S in COCS 72.4, O-H in OCC1CC1 105.0